Tautomers (computed, isolated molecules, 298.15 K, ±2 kJ/mol)

tautomer A	tautomer B	ΔH (A to B) (kJ/mol)	ΔG (A to B) (kJ/mol)
C=C(O)OCCOS(C)(=O)=O	CC(=O)OCCOS(C)(=O)=O	-114	-111